# Conformers, calculated (isolated molecules, atoms numbered as in the SMILES, hydrogens last, from a machine-learned potential, ±0.4 kJ/mol)

## COCS[C@H]1C[C@]2(CO)SCC[C@@H]2C[C@H](CCO)[C@H]1C

conformer: shape | ΔE (kJ/mol)
1: C1-O2-C3-S4 71°; O2-C3-S4-C5 77°; C3-S4-C5-C6 160°; C6-C7-C8-O9 -64°; C7-C8-O9-H31 -60° | 0.0
2: C1-O2-C3-S4 -69°; O2-C3-S4-C5 -72°; C3-S4-C5-C6 75°; C6-C7-C8-O9 -63°; C7-C8-O9-H31 -58° | 1.6
3: C1-O2-C3-S4 71°; O2-C3-S4-C5 69°; C3-S4-C5-C6 84°; C6-C7-C8-O9 60°; C7-C8-O9-H31 79° | 7.7
4: C1-O2-C3-S4 -74°; O2-C3-S4-C5 171°; C3-S4-C5-C6 75°; C6-C7-C8-O9 -64°; C7-C8-O9-H31 -62° | 11.2
5: C1-O2-C3-S4 71°; O2-C3-S4-C5 65°; C3-S4-C5-C6 145°; C6-C7-C8-O9 -158°; C7-C8-O9-H31 55° | 14.1

## COCS[C@H]1C[C@]2(CO)SCC[C@@H]2C[C@@H](CCO)[C@@H]1C

1: C1-O2-C3-S4 69°; O2-C3-S4-C5 56°; C3-S4-C5-C6 56°; C6-C7-C8-O9 -57°; C7-C8-O9-H31 -62° | 0.0
2: C1-O2-C3-S4 -71°; O2-C3-S4-C5 -61°; C3-S4-C5-C6 106°; C6-C7-C8-O9 -55°; C7-C8-O9-H31 84° | 5.6
3: C1-O2-C3-S4 68°; O2-C3-S4-C5 57°; C3-S4-C5-C6 58°; C6-C7-C8-O9 -59°; C7-C8-O9-H31 -71° | 8.4
4: C1-O2-C3-S4 -69°; O2-C3-S4-C5 -86°; C3-S4-C5-C6 63°; C6-C7-C8-O9 67°; C7-C8-O9-H31 -76° | 9.2
5: C1-O2-C3-S4 179°; O2-C3-S4-C5 -65°; C3-S4-C5-C6 142°; C6-C7-C8-O9 -172°; C7-C8-O9-H31 57° | 12.8

## COCS[C@H]1C[C@@]2(CO)SCC[C@H]2C[C@H](CCO)[C@H]1C

1: C1-O2-C3-S4 66°; O2-C3-S4-C5 55°; C3-S4-C5-C6 63°; C6-C7-C8-O9 -69°; C7-C8-O9-H31 89°; hydrogen bond O9-H···O2 1.86 Å | 0.0
2: C1-O2-C3-S4 -68°; O2-C3-S4-C5 -73°; C3-S4-C5-C6 80°; C6-C7-C8-O9 60°; C7-C8-O9-H31 -85°; hydrogen bond O9-H···O2 1.89 Å | 8.6
3: C1-O2-C3-S4 -172°; O2-C3-S4-C5 -70°; C3-S4-C5-C6 95°; C6-C7-C8-O9 -58°; C7-C8-O9-H31 83°; hydrogen bond O9-H···O2 1.85 Å | 9.6
4: C1-O2-C3-S4 -178°; O2-C3-S4-C5 63°; C3-S4-C5-C6 72°; C6-C7-C8-O9 177°; C7-C8-O9-H31 -58° | 16.3
5: C1-O2-C3-S4 -69°; O2-C3-S4-C5 -87°; C3-S4-C5-C6 59°; C6-C7-C8-O9 49°; C7-C8-O9-H31 61° | 27.3

## CC(=O)OCC(=O)NCCC(=O)O

1: C1-C2-O4-C5 179°; C2-O4-C5-C6 177°; O4-C5-C6-O7 175°; C5-C6-N8-C9 177°; C6-N8-C9-C10 -88° | 0.0
2: C1-C2-O4-C5 -176°; C2-O4-C5-C6 61°; O4-C5-C6-O7 36°; C5-C6-N8-C9 169°; C6-N8-C9-C10 -75° | 0.5
3: C1-C2-O4-C5 180°; C2-O4-C5-C6 -97°; O4-C5-C6-O7 -179°; C5-C6-N8-C9 -177°; C6-N8-C9-C10 88° | 1.5
4: C1-C2-O4-C5 -178°; C2-O4-C5-C6 89°; O4-C5-C6-O7 114°; C5-C6-N8-C9 168°; C6-N8-C9-C10 -67°; hydrogen bond N8-H···O3 2.07 Å | 1.6
5: C1-C2-O4-C5 180°; C2-O4-C5-C6 179°; O4-C5-C6-O7 178°; C5-C6-N8-C9 -179°; C6-N8-C9-C10 -74° | 9.3

## CS(=O)(=O)[C@H]1NCC[C@H](Cl)N1

1: C1-S2-C5-N6 -59°; S2 on C5 equatorial; Cl10 on C9 axial | 0.0
2: C1-S2-C5-N6 169°; S2 on C5 axial; Cl10 on C9 equatorial | 16.3
3: C1-S2-C5-N6 166°; S2 on C5 equatorial; Cl10 on C9 axial | 20.0
4: C1-S2-C5-N6 65°; S2 on C5 axial; Cl10 on C9 equatorial | 27.3
5: C1-S2-C5-N6 166°; S2 on C5 equatorial; Cl10 on C9 axial | 29.2

## CS(=O)(=O)[C@H]1NCC[C@@H](Cl)N1

1: C1-S2-C5-N6 -60°; S2 on C5 equatorial; Cl10 on C9 equatorial | 0.0
2: C1-S2-C5-N6 71°; S2 on C5 equatorial; Cl10 on C9 equatorial | 4.4
3: C1-S2-C5-N6 168°; S2 on C5 equatorial; Cl10 on C9 equatorial | 5.4
4: C1-S2-C5-N6 54°; S2 on C5 equatorial; Cl10 on C9 equatorial | 11.7
5: C1-S2-C5-N6 -75°; S2 on C5 equatorial; Cl10 on C9 equatorial | 12.3